## Geometry, calculated (isolated molecules, Å, at the energy minimum)

### C[Si](C)(C)[C@@]1(S)[C@H](C#N)C[C@]1(N)F, C8H15FN2SSi

28
C[Si](C)(C)[C@@]1(S)[C@H](C#N)C[C@]1(N)F
C 0.29 -1.81 -0.26
H 0.08 -0.90 -2.25
H -2.96 0.44 1.84
H 2.44 -1.15 1.76
F 2.87 -0.60 -0.54
C 1.57 -0.15 -0.83
H -2.21 -1.14 1.60
C -1.84 0.65 -1.15
Si -0.93 0.68 0.48
C 0.65 -0.42 0.39
C -0.49 2.43 0.94
N 1.60 1.15 -1.37
H -1.25 1.09 -1.95
H 1.53 -1.94 -2.13
H -2.14 -0.36 -1.45
H 0.16 2.46 1.81
S 1.39 -0.35 2.02
C 0.87 -1.27 -1.60
H -2.76 1.24 -1.05
H 2.16 1.18 -2.21
C 1.04 -2.93 0.29
N 1.64 -3.82 0.72
H -1.54 -0.02 2.78
H 0.01 2.94 0.12
C -2.01 -0.09 1.80
H -1.40 2.98 1.18
H 2.01 1.79 -0.70
H -0.77 -2.07 -0.27

Rotational constants (GHz): 0.831, 0.548, 0.498

### C[Si](C)(C)[C@@]1(S)CCCC[C@@H]2C[C@@H](CO)CC[C@@H]21, C15H30OSSi

48
C[Si](C)(C)[C@@]1(S)CCCC[C@@H]2C[C@@H](CO)CC[C@@H]21
H -2.82 -1.16 -1.27
H 4.20 0.27 4.50
C 3.44 0.86 2.81
C 2.07 0.86 2.17
H -0.03 -1.65 1.09
H 0.42 1.93 -3.21
C 1.55 -0.56 1.96
H -3.03 1.32 -1.58
H 2.26 -1.09 1.31
H -1.18 0.93 2.09
C -2.20 -0.96 2.14
H 2.45 2.61 0.96
C 0.74 0.89 -3.25
H -0.80 -2.75 -2.61
C 0.20 0.15 -0.03
H 1.00 0.66 -4.29
C -1.11 0.08 -0.88
H 2.83 1.09 0.17
C -2.07 -0.10 -3.85
S -1.96 1.73 -0.88
C 0.01 -2.04 -2.79
C -0.94 -0.12 2.27
H -2.89 -0.72 2.96
H -1.93 -2.02 2.28
H 0.80 -2.23 -2.06
H 1.65 0.79 -2.66
H 3.80 1.89 2.90
H 1.53 -1.09 2.91
O 3.33 0.26 4.10
C 0.16 -0.60 1.31
Si -0.61 -0.27 -2.69
H -1.76 -0.42 -4.85
H -1.57 -1.96 -0.37
H -0.57 -0.19 3.29
H 0.79 2.09 -0.80
C 2.10 1.58 0.83
H -3.37 0.21 0.78
H -3.78 -1.50 0.80
C -2.94 -0.79 0.82
H 1.39 1.39 2.84
H 0.97 -0.37 -0.62
H 0.04 2.15 0.78
C 0.74 1.58 0.16
H -2.40 0.94 -3.93
H 4.14 0.31 2.18
H 0.41 -2.24 -3.78
H -2.92 -0.71 -3.56
C -2.11 -1.02 -0.45

Rotational constants (GHz): 0.528, 0.231, 0.199

### C[Si](C)(C)[C@@]1(S)CCCC[C@@H]2C[C@H](CO)CC[C@@H]21, C15H30OSSi

48
C[Si](C)(C)[C@@]1(S)CCCC[C@@H]2C[C@H](CO)CC[C@@H]21
C -1.57 1.63 0.68
C 2.44 -2.19 0.33
Si -0.10 -0.21 -2.43
H 1.72 0.82 0.02
C 1.55 -0.94 2.34
H -0.71 -2.77 -0.96
H -0.48 -1.43 -4.51
C 0.76 0.27 1.84
H 1.79 -3.00 0.66
H 2.51 -0.75 -1.25
C 1.80 -1.47 -0.85
H -2.54 -0.16 -2.01
H -2.72 1.21 3.92
H 2.12 0.52 -3.27
H -1.94 1.49 -2.15
H -1.01 2.39 2.59
H -0.44 0.23 3.61
H -0.23 1.99 -0.98
O -3.67 2.48 2.68
H 1.25 1.90 -2.60
C 2.79 -1.32 1.54
H -3.90 2.55 1.75
C 0.47 -0.71 -0.65
H 1.84 -0.72 3.37
H -0.78 -2.51 -3.17
C -0.11 -1.73 -3.53
H 3.45 -1.90 2.18
H -2.10 0.76 0.26
C -1.84 0.48 -2.54
S -0.83 -1.84 0.01
H -2.13 0.50 -3.59
H 1.29 1.17 2.20
C -0.18 1.74 0.07
H 1.65 -2.22 -1.63
C -2.84 1.34 2.84
H -3.34 0.44 2.46
C -1.48 1.48 2.19
C 1.14 0.98 -3.18
H -1.15 -0.63 2.26
H 0.81 1.26 -4.18
C 0.71 0.51 0.30
H 0.89 -1.80 2.38
H -2.15 2.52 0.41
C -0.61 0.28 2.52
H 3.35 -2.66 -0.05
H 3.34 -0.43 1.23
H 0.32 2.59 0.55
H 0.88 -2.16 -3.67

Rotational constants (GHz): 0.446, 0.288, 0.217